**Calculated bond lengths and angles (gas phase, atoms numbered as in the SMILES, hydrogens last)**

**O/C(=C\c1ccncc1)CC(F)(F)F**

bond     length (Å)
O1-C2    1.357
C2=C3    1.341
C3-C4    1.466
C4:C5    1.398
C5:C6    1.390
C6:N7    1.334
N7:C8    1.337
C8:C9    1.387
C2-C10   1.495
C10-C11  1.511
C11-F12  1.338
C11-F13  1.339
C11-F14  1.332
C9:C4    1.397

angle        value (degrees)
O1-C2-C3     125.6
O1-C2-C10    111.4
C3-C2-C10    123.0
C2-C3-C4     125.4
C3-C4-C5     123.0
C3-C4-C9     120.3
C5-C4-C9     116.7
C4-C5-C6     119.4
C5-C6-N7     124.0
C6-N7-C8     116.4
N7-C8-C9     124.0
C8-C9-C4     119.5
C2-C10-C11   113.3
C10-C11-F12  111.6

**N#CC1CCN(N)CC1**

bond   length (Å)
N1#C2  1.157
C2-C3  1.464
C3-C4  1.530
C4-C5  1.519
C5-N6  1.456
N6-N7  1.424
N6-C8  1.455
C8-C9  1.518
C9-C3  1.531

angle     value (degrees)
N1-C2-C3  179.0
C2-C3-C4  111.0
C2-C3-C9  111.2
C4-C3-C9  109.8
C3-C4-C5  109.8
C4-C5-N6  110.8
C5-N6-N7  111.9
C5-N6-C8  110.9
N7-N6-C8  107.8
N6-C8-C9  110.5
C8-C9-C3  110.0

**C#CC[C@@](C)(Cl)[C@@]1(/C=N/O)CNN(C(F)F)[C@H]1C**

bond     length (Å)
C1#C2    1.204
C2-C3    1.460
C3-C4    1.542
C4-C5    1.522
C4-Cl6   1.819
C4-C7    1.562
C7-C8    1.505
C8=N9    1.272
N9-O10   1.400
C7-C11   1.548
C11-N12  1.458
N12-N13  1.437
N13-C14  1.419
C14-F15  1.351
C14-F16  1.372
N13-C17  1.492
C17-C18  1.518
C17-C7   1.564

angle       value (degrees)
C1-C2-C3    179.0
C2-C3-C4    113.4
C3-C4-C5    110.2
C3-C4-Cl6   104.8
C3-C4-C7    110.2
C5-C4-Cl6   107.5
C5-C4-C7    114.6
Cl6-C4-C7   109.1
C4-C7-C8    109.0
C4-C7-C11   111.7
C4-C7-C17   117.8
C8-C7-C11   112.0
C8-C7-C17   107.4
C11-C7-C17  98.7

**C#CC[C@@](C)(Cl)[C@@]1(/C=N\O)CNN(C(F)F)[C@@H]1C**

bond     length (Å)
C1#C2    1.205
C2-C3    1.462
C3-C4    1.542
C4-C5    1.520
C4-Cl6   1.827
C4-C7    1.563
C7-C8    1.517
C8=N9    1.276
N9-O10   1.404
C7-C11   1.556
C11-N12  1.458
N12-N13  1.421
N13-C14  1.404
C14-F15  1.379
C14-F16  1.344
N13-C17  1.479
C17-C18  1.519
C17-C7   1.575

angle       value (degrees)
C1-C2-C3    178.8
C2-C3-C4    113.9
C3-C4-C5    109.4
C3-C4-Cl6   104.3
C3-C4-C7    113.4
C5-C4-Cl6   105.9
C5-C4-C7    115.2
Cl6-C4-C7   107.7
C4-C7-C8    106.7
C4-C7-C11   112.0
C4-C7-C17   111.5
C8-C7-C11   113.9
C8-C7-C17   111.0
C11-C7-C17  101.9

**C#CC[C@@](C)(Cl)[C@]1(/C=N/O)CNN(C(F)F)[C@@H]1C**

bond     length (Å)
C1#C2    1.205
C2-C3    1.460
C3-C4    1.540
C4-C5    1.523
C4-Cl6   1.826
C4-C7    1.567
C7-C8    1.505
C8=N9    1.272
N9-O10   1.400
C7-C11   1.549
C11-N12  1.456
N12-N13  1.438
N13-C14  1.419
C14-F15  1.371
C14-F16  1.351
N13-C17  1.494
C17-C18  1.519
C17-C7   1.559

angle       value (degrees)
C1-C2-C3    178.9
C2-C3-C4    113.9
C3-C4-C5    111.7
C3-C4-Cl6   105.0
C3-C4-C7    111.3
C5-C4-Cl6   105.8
C5-C4-C7    114.7
Cl6-C4-C7   107.6
C4-C7-C8    108.3
C4-C7-C11   112.1
C4-C7-C17   117.0
C8-C7-C11   109.0
C8-C7-C17   111.2
C11-C7-C17  98.8